Tautomers (computed, gas phase, 298.15 K, ±0.5 kcal/mol):

tautomer A	tautomer B	ΔH (A to B) (kcal/mol)	ΔG (A to B) (kcal/mol)	B at equilibrium (%)
C#CN1CC(S)C=C1O	C#CN1CC(S)CC1=O	-21.6	-21.6	>99
C=CCN=C(O)C(N)=C(N)O	C=CCNC(=O)C(N)C(N)=O	-25.2	-25.4	>99
C=CCN=C(O)C(=N)C(N)O	C=CCNC(=O)C(N)C(N)=O	-35.5	-35.5	>99
C=CCN=C(O)C(N)C(N)=O	C=CCNC(=O)C(N)C(N)=O	-13.4	-13.5	>99
C=CCNC(=O)C(=N)C(N)O	C=CCNC(=O)C(N)C(N)=O	-23.0	-22.9	>99
C#CCC=NC(C=C)S(C)(=O)=O	C#CC=CNC(C=C)S(C)(=O)=O	-2.6	-2.1	97
N=C(O)COC(=O)CC(F)(F)F	NC(=O)COC(=O)CC(F)(F)F	-12.4	-12.7	>99
NC(O)=COC(O)=CC(F)(F)F	NC(=O)COC(=O)CC(F)(F)F	-47.8	-48.1	>99
N=C(O)COC(O)=CC(F)(F)F	NC(=O)COC(=O)CC(F)(F)F	-35.1	-35.9	>99
NC(=O)COC(O)=CC(F)(F)F	NC(=O)COC(=O)CC(F)(F)F	-22.1	-22.4	>99